Conformers (computed, isolated molecules, atoms numbered as in the SMILES, hydrogens last, ±0.1 kcal/mol):

COC(=O)CN[C@H]1CCC[C@]23CCCCC[C@H]2CO[C@H]13:

{"conformer": "1", "shape": "C1-O2-C3-O4 1°; O2-C3-C5-N6 -166°; C3-C5-N6-C7 73°; C5-N6-C7-C8 83°; N6 on C7 axial; C12 on C11 axial; C17 on C11 equatorial; O19 on C20 axial", "energy_above_the_lowest_kcal_per_mol": 0.00}
{"conformer": "2", "shape": "C1-O2-C3-O4 1°; O2-C3-C5-N6 -164°; C3-C5-N6-C7 72°; C5-N6-C7-C8 84°; N6 on C7 axial; C12 on C11 axial; C17 on C11 equatorial; O19 on C20 axial", "energy_above_the_lowest_kcal_per_mol": 0.01}
{"conformer": "3", "shape": "C1-O2-C3-O4 1°; O2-C3-C5-N6 -164°; C3-C5-N6-C7 -152°; C5-N6-C7-C8 163°; N6 on C7 axial; C12 on C11 axial; C17 on C11 equatorial; O19 on C20 axial", "energy_above_the_lowest_kcal_per_mol": 2.83}
{"conformer": "4", "shape": "C1-O2-C3-O4 7°; O2-C3-C5-N6 25°; C3-C5-N6-C7 80°; C5-N6-C7-C8 166°; N6 on C7 equatorial; C12 on C11 equatorial; C17 on C11 axial; O19 on C20 equatorial", "energy_above_the_lowest_kcal_per_mol": 3.64}
{"conformer": "5", "shape": "C1-O2-C3-O4 1°; O2-C3-C5-N6 -159°; C3-C5-N6-C7 -158°; C5-N6-C7-C8 75°; N6 on C7 axial; C12 on C11 axial; C17 on C11 equatorial; O19 on C20 axial", "energy_above_the_lowest_kcal_per_mol": 4.03}

COC(=O)CN[C@H]1CCC[C@]23CCCCC[C@@H]2CO[C@H]13:

{"conformer": "1", "shape": "C1-O2-C3-O4 -1°; O2-C3-C5-N6 -31°; C3-C5-N6-C7 -61°; C5-N6-C7-C8 157°; N6 on C7 axial; C12 on C11 axial; C17 on C11 equatorial; O19 on C20 axial", "energy_above_the_lowest_kcal_per_mol": 0.00}
{"conformer": "2", "shape": "C1-O2-C3-O4 -4°; O2-C3-C5-N6 -162°; C3-C5-N6-C7 83°; C5-N6-C7-C8 175°", "energy_above_the_lowest_kcal_per_mol": 0.38}
{"conformer": "3", "shape": "C1-O2-C3-O4 2°; O2-C3-C5-N6 37°; C3-C5-N6-C7 -166°; C5-N6-C7-C8 165°; N6 on C7 axial; C12 on C11 axial; C17 on C11 equatorial; O19 on C20 axial", "energy_above_the_lowest_kcal_per_mol": 0.68}
{"conformer": "4", "shape": "C1-O2-C3-O4 2°; O2-C3-C5-N6 -164°; C3-C5-N6-C7 65°; C5-N6-C7-C8 75°", "energy_above_the_lowest_kcal_per_mol": 0.92}

COC(=O)CN[C@H]1CNc2nc(/N=C/[C@H]3CN3)c(C)cc21:

{"conformer": "1", "shape": "C1-O2-C3-O4 1°; O2-C3-C5-N6 148°; C3-C5-N6-C7 -82°; C5-N6-C7-C8 -74°; N11-C12-N13-C14 -27°; hydrogen bond N17-H···N13 2.28 Å", "energy_above_the_lowest_kcal_per_mol": 0.00}
{"conformer": "2", "shape": "C1-O2-C3-O4 1°; O2-C3-C5-N6 -166°; C3-C5-N6-C7 71°; C5-N6-C7-C8 84°; N11-C12-N13-C14 -21°; hydrogen bond N17-H···N13 2.27 Å", "energy_above_the_lowest_kcal_per_mol": 2.04}
{"conformer": "3", "shape": "C1-O2-C3-O4 -1°; O2-C3-C5-N6 -165°; C3-C5-N6-C7 80°; C5-N6-C7-C8 -61°; N11-C12-N13-C14 28°", "energy_above_the_lowest_kcal_per_mol": 2.20}
{"conformer": "4", "shape": "C1-O2-C3-O4 1°; O2-C3-C5-N6 -161°; C3-C5-N6-C7 -162°; C5-N6-C7-C8 68°; N11-C12-N13-C14 27°; hydrogen bond N17-H···N13 2.29 Å", "energy_above_the_lowest_kcal_per_mol": 2.64}
{"conformer": "5", "shape": "C1-O2-C3-O4 -1°; O2-C3-C5-N6 169°; C3-C5-N6-C7 -89°; C5-N6-C7-C8 70°; N11-C12-N13-C14 23°; hydrogen bond N17-H···N13 2.28 Å", "energy_above_the_lowest_kcal_per_mol": 2.88}